Geometry (computed, gas phase, Å, at the energy minimum):

c1cc(NC[C@H]2CN[C@H]3CCC[C@@]34CCCCCC[C@H]24)ncn1, C19H30N4:

53
c1cc(NC[C@H]2CN[C@H]3CCC[C@@]34CCCCCC[C@H]24)ncn1 C19H30N4
H -5.797 -1.152 0.545
C 0.639 -0.924 -1.304
H -2.232 0.541 2.143
H 4.053 0.005 2.086
C 3.101 -1.639 -0.853
H 0.830 -1.025 0.802
C -4.036 -1.266 -2.743
C -1.689 -1.558 0.598
H 1.664 0.303 2.310
N -5.349 -1.099 -2.795
N -3.138 -1.533 0.639
C -1.183 0.531 1.837
H -1.602 0.379 -0.283
H 2.640 -1.976 1.248
H 4.067 0.606 0.455
H 3.427 -0.762 -1.418
C 1.687 -2.033 -1.292
C -3.887 -1.364 -0.480
C 3.364 -1.413 0.652
H -0.474 2.207 -0.198
H -1.400 -2.182 -0.243
H 1.755 -2.455 -2.297
C -1.050 -0.172 0.483
N -0.672 1.910 1.823
H 1.383 3.615 1.713
C 0.434 -0.302 0.083
H 1.336 -2.844 -0.644
H -0.155 2.094 2.672
H -1.340 -2.047 1.510
H -3.518 -1.297 -3.692
C 0.181 2.145 0.677
H -3.592 -1.360 1.517
H -0.303 -1.334 -1.676
H 2.511 1.775 1.906
H 4.331 -1.869 0.872
H 2.118 3.902 -1.121
H 2.818 1.274 -1.167
C 1.202 1.034 0.342
C 1.899 1.746 -0.828
H 0.930 -0.164 -2.029
N -3.262 -1.397 -1.662
H 1.222 1.783 -1.683
H -0.641 -0.083 2.569
H 3.100 3.259 0.177
C 0.988 3.436 0.712
C 3.465 0.032 1.165
C 2.190 0.814 1.497
H 0.373 4.295 0.453
H 3.757 -2.450 -1.173
C 2.126 3.180 -0.306
C -5.957 -1.060 -1.593
H -7.030 -0.922 -1.604
C -5.282 -1.185 -0.404

Rotational constants (GHz): 0.450, 0.152, 0.137

c1cc(NC[C@H]2CN[C@H]3CCC[C@@]34CCCCCC[C@@H]24)ncn1, C19H30N4:

53
c1cc(NC[C@H]2CN[C@H]3CCC[C@@]34CCCCCC[C@@H]24)ncn1 C19H30N4
H -1.562 1.419 -4.173
H 1.783 3.192 0.935
H -2.429 1.695 -1.996
H 3.591 -1.073 0.023
C 0.802 1.101 2.118
H 0.367 3.819 0.077
C -1.030 0.834 -3.425
H -1.715 2.349 0.037
C 2.270 -2.598 3.162
H -3.113 -2.579 0.875
H -0.634 -2.923 0.453
H 2.098 0.764 0.499
H 4.250 -3.367 0.740
H 0.209 -2.452 -1.742
C 0.353 1.453 -3.095
C 3.568 -2.773 1.335
C -1.812 0.798 -2.089
C 2.310 -0.807 1.764
C 0.170 1.916 -1.660
N 1.898 0.436 1.436
N 1.350 2.187 -0.856
H -2.481 -0.056 -2.019
H -0.521 2.693 1.896
H -1.758 -3.481 -0.765
H 1.149 0.712 -3.167
H 0.610 2.278 -3.759
H -1.245 -1.634 -2.231
H 1.880 -3.033 4.074
H 1.211 1.727 2.918
H -1.010 -1.056 1.796
C -2.216 0.656 1.156
C -2.032 -0.831 1.489
C -0.590 -1.804 -1.376
C 0.058 -0.499 -0.893
C -1.346 -2.580 -0.303
H -0.452 2.828 -1.702
C -0.723 0.842 -1.008
C -2.474 -1.831 0.404
C 0.908 2.903 0.350
H 0.341 -0.649 0.143
H 0.178 0.356 2.605
C -0.015 2.017 1.199
H 1.003 -0.376 -1.422
H 1.995 2.772 -1.374
H -3.107 -1.326 -0.332
H -0.910 -0.169 -3.833
C -1.178 1.437 0.335
C 3.210 -1.511 0.934
N 1.838 -1.364 2.887
H -2.643 -1.014 2.375
N 3.107 -3.350 2.463
H -2.333 1.203 2.097
H -3.179 0.751 0.645

Rotational constants (GHz): 0.384, 0.214, 0.195

c1cc(NC[C@H]2CSC[C@H]3CCCC[C@@H]23)c2cn[nH]c2c1, C17H23N3S:

44
c1cc(NC[C@H]2CSC[C@H]3CCCC[C@@H]23)c2cn[nH]c2c1 C17H23N3S
C 0.715 3.880 1.256
H 0.183 1.912 -0.524
S -2.289 -0.124 2.145
C -2.206 1.671 1.969
H 1.837 2.045 1.298
C 0.101 -3.454 -3.665
N 0.475 -5.586 -2.377
H 0.042 -0.105 2.723
H -1.033 4.232 2.458
H 0.558 2.126 2.490
H -1.386 3.877 -0.552
C -0.540 -0.475 1.876
C 1.189 -4.817 -0.526
H 1.379 4.391 1.955
H 1.063 4.127 0.249
C -0.717 4.376 1.422
H -0.463 -1.563 1.869
C -1.657 3.630 0.479
C 1.042 -2.288 -1.205
N 0.914 -5.947 -1.149
C 0.465 -4.239 -2.560
H -2.687 3.964 0.623
H -0.253 -3.885 -4.589
C 1.417 -0.372 0.309
C -1.581 2.109 0.646
C 0.928 -3.691 -1.355
H 1.568 -4.855 0.482
C 0.224 -2.092 -3.495
H -2.170 1.643 -0.149
H -3.238 2.019 2.025
C -0.021 0.100 0.563
H 0.214 -6.301 -3.028
C -0.128 1.629 0.491
H -0.647 -0.307 -0.236
N 1.543 -1.774 -0.027
C 0.806 2.370 1.454
H 1.860 0.219 -0.497
H -1.675 2.085 2.825
H 1.533 -2.411 0.750
H -0.771 5.447 1.227
H 2.032 -0.199 1.193
C 0.677 -1.507 -2.294
H 0.738 -0.431 -2.237
H -0.041 -1.434 -4.311

Rotational constants (GHz): 0.621, 0.135, 0.128

c1cc(NC[C@H]2CSC[C@@H]3CCCC[C@H]32)c2cn[nH]c2c1, C17H23N3S:

44
c1cc(NC[C@H]2CSC[C@@H]3CCCC[C@H]32)c2cn[nH]c2c1 C17H23N3S
C -1.098 3.490 1.767
H -1.598 -4.198 -0.553
C -2.994 -2.054 -1.481
C 1.627 -0.225 -1.293
C -0.071 -2.740 -1.044
H -1.825 -2.698 -3.189
H -0.706 -1.042 -2.172
H -2.035 -1.769 0.446
C -0.285 4.569 2.037
C 1.608 2.990 2.003
H -2.164 3.646 1.669
H -1.306 1.385 1.394
C 0.320 -0.268 -0.501
H -3.794 -2.513 -0.898
C -0.605 2.178 1.606
H 0.956 -2.619 -2.944
H 1.141 -1.364 1.172
N 2.154 5.084 2.402
H 0.222 -2.950 -0.012
C -0.626 -1.309 -1.110
C 0.751 1.898 1.723
H 2.163 6.073 2.562
H -2.963 -3.894 -2.624
C 1.182 -2.860 -1.902
H -2.387 -0.271 -0.394
N 3.324 4.406 2.433
C 3.009 3.147 2.195
C -1.153 -3.767 -1.452
H -0.152 0.712 -0.630
H 2.280 0.592 1.532
H 1.580 -3.874 -1.871
C -2.040 -1.296 -0.540
H -0.689 -4.595 -1.993
H 2.319 0.506 -0.873
H -0.393 -0.589 1.516
H -3.470 -1.351 -2.167
C -2.259 -3.134 -2.287
C 0.559 -0.460 1.000
N 1.280 0.630 1.625
H 3.791 2.406 2.178
H -0.679 5.567 2.153
S 2.522 -1.797 -1.313
C 1.084 4.283 2.149
H 1.422 0.076 -2.322

Rotational constants (GHz): 0.592, 0.147, 0.124

c1cc(NC[C@H]2S[C@H]3NCC[C@H]4CCC[C@]423)c[nH]1, C14H21N3S:

39
c1cc(NC[C@H]2S[C@H]3NCC[C@H]4CCC[C@]423)c[nH]1 C14H21N3S
H -2.478 -3.473 -1.110
N -2.218 -2.603 0.753
H 0.707 6.035 -0.520
H 0.647 -1.734 2.849
H -2.340 -1.719 -1.160
C 0.345 -2.259 0.269
H 2.867 -1.363 2.012
C 2.071 -0.964 1.386
C -0.451 4.221 -1.095
S -2.337 0.252 0.840
H 2.601 4.427 -0.232
C -0.297 -1.097 1.028
N -0.801 1.796 -1.614
H 0.312 -3.077 0.995
C -1.747 -1.429 1.425
C -0.407 0.465 -1.189
H 2.373 0.041 1.089
H 2.023 2.039 -0.743
H 0.635 0.313 -1.478
C 0.726 -0.906 2.142
H -1.009 -0.247 -1.747
H -0.166 -2.184 -1.842
H -1.439 4.587 -1.314
H -1.782 1.960 -1.442
N 1.689 4.146 -0.533
C -0.432 -2.746 -0.947
H 1.970 -1.274 -0.784
C -0.014 2.869 -1.173
C 1.811 -1.844 0.132
H 0.587 0.024 2.694
C 0.625 4.978 -0.698
H 2.472 -2.708 0.088
H -0.046 1.073 0.812
H -0.169 -3.787 -1.140
H -3.197 -2.763 0.942
C 1.316 2.847 -0.812
C -0.575 0.261 0.312
C -1.947 -2.624 -0.684
H -1.925 -1.532 2.493

Rotational constants (GHz): 0.690, 0.261, 0.230

c1cc(NC[C@H]2S[C@H]3NCC[C@@H]4CCC[C@]423)c[nH]1, C14H21N3S:

39
c1cc(NC[C@H]2S[C@H]3NCC[C@@H]4CCC[C@]423)c[nH]1 C14H21N3S
C -1.947 -0.675 0.267
H 3.912 1.967 1.080
C -2.739 -1.610 -0.648
H -1.427 -1.985 3.369
C 0.018 1.635 0.293
H -2.620 -2.845 2.398
H -2.294 -0.498 -2.433
C 2.146 3.091 -1.489
C 2.172 2.648 -0.136
H -2.250 -2.237 -2.700
C -1.780 -2.152 2.346
H 3.846 3.312 -2.914
C 3.478 2.346 0.172
H 0.929 -2.548 0.383
H -2.653 -2.638 -0.291
H -1.720 -0.005 2.284
H 1.353 0.183 -0.520
C 0.166 -1.938 0.863
H -0.361 1.962 -0.679
H -2.196 0.346 -0.036
C -0.472 -0.940 -0.120
H 0.068 -0.806 -2.239
H 1.284 3.417 -2.044
C 0.518 0.208 0.182
C -2.016 -1.453 -1.982
S 1.078 -0.541 1.767
H -0.280 -3.529 2.028
H -3.299 -0.683 1.935
N -0.745 -2.786 1.529
N 1.051 2.577 0.719
H -0.118 -2.445 -1.638
C -2.230 -0.810 1.757
H 1.346 2.348 1.660
H -3.796 -1.345 -0.693
H -0.802 1.702 1.007
N 4.240 2.612 -0.941
H 5.233 2.500 -0.998
C 3.439 3.051 -1.954
C -0.533 -1.436 -1.584

Rotational constants (GHz): 0.772, 0.235, 0.212